Enthalpies of isomers (computed, isolated molecules, 298.15 K):

C11H13ClO (±0.02 eV):

{"isomer": "CC(=O)Cc1cccc(CCCl)c1", "delta_h_relative_to_the_lowest_isomer_listed_ev": 0.000}
{"isomer": "CC(C)c1cccc(C(=O)CCl)c1", "delta_h_relative_to_the_lowest_isomer_listed_ev": 0.107}
{"isomer": "Cl[C@H]1CC[C@H](Oc2ccccc2)C1", "delta_h_relative_to_the_lowest_isomer_listed_ev": 0.321}
{"isomer": "Cl[C@H]1CO[C@H](Cc2ccccc2)C1", "delta_h_relative_to_the_lowest_isomer_listed_ev": 0.373}
{"isomer": "O=C[C@H](Cl)CCCc1ccccc1", "delta_h_relative_to_the_lowest_isomer_listed_ev": 0.406}
{"isomer": "C/C(=C/c1ccc(Cl)cc1)CCO", "delta_h_relative_to_the_lowest_isomer_listed_ev": 0.679}
{"isomer": "C=C[C@H](CO)Cc1ccc(Cl)cc1", "delta_h_relative_to_the_lowest_isomer_listed_ev": 0.861}
{"isomer": "CC(C)[C@H]1O[C@@H]1c1ccc(Cl)cc1", "delta_h_relative_to_the_lowest_isomer_listed_ev": 1.042}
{"isomer": "Cc1ccc(CO/C=C/CCl)cc1", "delta_h_relative_to_the_lowest_isomer_listed_ev": 1.051}
{"isomer": "Cc1ccc(C[C@H](Cl)[C@H]2CO2)cc1", "delta_h_relative_to_the_lowest_isomer_listed_ev": 1.178}
{"isomer": "COC/C=C(/C)c1ccc(Cl)cc1", "delta_h_relative_to_the_lowest_isomer_listed_ev": 1.179}
{"isomer": "COC/C=C/c1cccc(CCl)c1", "delta_h_relative_to_the_lowest_isomer_listed_ev": 1.224}

C10H10N8OS (±0.04 eV):

{"isomer": "COCCn1nnc(C#N)c1[C@H](C#N)Sc1ncn[nH]1", "delta_h_relative_to_the_lowest_isomer_listed_ev": 0.000}
{"isomer": "CC(C)N(C(=O)c1cc(SC#N)cnn1)c1nnn[nH]1", "delta_h_relative_to_the_lowest_isomer_listed_ev": 0.067}

C4H5NO2 (±0.014 eV):

{"isomer": "O=C1CCC(=O)N1", "delta_h_relative_to_the_lowest_isomer_listed_ev": 0.000}
{"isomer": "Cc1coc(O)n1", "delta_h_relative_to_the_lowest_isomer_listed_ev": 1.248}
{"isomer": "N=C/C=C/C(=O)O", "delta_h_relative_to_the_lowest_isomer_listed_ev": 1.403}
{"isomer": "NC(=O)CC=C=O", "delta_h_relative_to_the_lowest_isomer_listed_ev": 1.430}
{"isomer": "C=C/C=N/C(=O)O", "delta_h_relative_to_the_lowest_isomer_listed_ev": 1.465}
{"isomer": "CC(=O)[C@H](O)C#N", "delta_h_relative_to_the_lowest_isomer_listed_ev": 1.603}
{"isomer": "COc1cocn1", "delta_h_relative_to_the_lowest_isomer_listed_ev": 2.132}
{"isomer": "NC(=O)[C@H]1CC1=O", "delta_h_relative_to_the_lowest_isomer_listed_ev": 2.144}
{"isomer": "N#C/C=C\\OCO", "delta_h_relative_to_the_lowest_isomer_listed_ev": 2.199}
{"isomer": "COO/C=C/C#N", "delta_h_relative_to_the_lowest_isomer_listed_ev": 4.837}
{"isomer": "N#CC[C@H]1COO1", "delta_h_relative_to_the_lowest_isomer_listed_ev": 4.991}
{"isomer": "C#CCCON=O", "delta_h_relative_to_the_lowest_isomer_listed_ev": 5.453}

C9H19NO5S2 (±0.012 eV):

{"isomer": "CS(=O)(=O)CS(=O)(=O)[C@H]1CCCC[C@H](NO)C1", "delta_h_relative_to_the_lowest_isomer_listed_ev": 0.000}
{"isomer": "CS(=O)(=O)CS(=O)(=O)[C@H]1CCCC[C@@H](NO)C1", "delta_h_relative_to_the_lowest_isomer_listed_ev": 0.113}

C5H7ClO2 (±0.008 eV):

{"isomer": "O=C[C@H](Cl)C[C@@H]1CO1", "delta_h_relative_to_the_lowest_isomer_listed_ev": 0.000}
{"isomer": "O=C[C@H](Cl)C[C@H]1CO1", "delta_h_relative_to_the_lowest_isomer_listed_ev": 0.011}

C7H11ClO3 (±0.02 eV):

{"isomer": "O=C(CCCl)C(=O)CCCO", "delta_h_relative_to_the_lowest_isomer_listed_ev": 0.000}
{"isomer": "COCCC(=O)C(=O)CCCl", "delta_h_relative_to_the_lowest_isomer_listed_ev": 0.538}